Computed heats of reaction (isolated molecules, 298.15 K, ±3 kJ/mol):

| reaction | heat of reaction (kJ/mol) |
| --- | --- |
| NC(=O)CC(O)=CCF + C → CCC(O)=CCF + NC=O | 44 |
| NC(=O)CC(O)=CCF + Br → NC(=O)CC(O)(Br)CCF | -75 |